Dissociation curves, computed (isolated molecules, molecules kept rigid in the shapes that they have in contact, zero with the same shapes far apart, from a machine-learned potential, ±0.1 kcal/mol)

NC(=O)/C=C/P and C=C, N···C

distance (Å)  interaction energy (kcal/mol)
3.04          -1.9
3.24          -3.5
3.44          -3.8
3.64          -3.6
3.84          -3.2
4.14          -2.5
4.44          -1.8
4.94          -1.1
5.44          -0.7
6.44          -0.3
7.44          -0.1
9.44          0.0

CC[C@@H](S)Br and O, Br···H

distance (Å)  interaction energy (kcal/mol)
2.22          -3.3
2.42          -5.2
2.62          -5.7
2.82          -5.4
3.02          -4.8
3.32          -3.8
3.62          -2.8
4.12          -1.7
4.62          -1.0
5.62          -0.4
6.62          -0.2
8.62          -0.1

CCC(=O)SC and c1ccoc1, S···C

distance (Å)  interaction energy (kcal/mol)
3.52          -1.9
3.72          -3.3
3.92          -3.7
4.12          -3.5
4.32          -3.1
4.62          -2.4
4.92          -1.9
5.42          -1.2
5.92          -0.7
6.92          -0.3
7.92          -0.1
9.92          0.0

C#CC=C=CN and Cl, N···H

distance (Å)  interaction energy (kcal/mol)
1.46          -2.8
1.66          -6.5
1.86          -7.3
2.06          -6.8
2.26          -5.9
2.56          -4.4
2.86          -3.2
3.36          -1.9
3.86          -1.1
4.86          -0.5
5.86          -0.2
7.86          -0.1

O=c1cc[nH]c(=O)[nH]1 and N#N, H···N

distance (Å)  interaction energy (kcal/mol)
1.93          -0.6
2.13          -1.8
2.33          -2.1
2.53          -1.9
2.73          -1.7
3.03          -1.2
3.33          -0.9
3.83          -0.5
4.33          -0.3
5.33          -0.1
6.33          -0.1
8.33          0.0

[Cl-] and CC#N, Cl···H

distance (Å)  interaction energy (kcal/mol)
1.94          -10.7
2.14          -13.8
2.34          -14.5
2.54          -14.1
2.74          -13.2
3.04          -11.5
3.34          -10.0
3.84          -7.9
4.34          -6.3
5.34          -4.4
6.34          -3.2
8.34          -2.0